**Geometry, calculated (isolated molecules, Å, at the energy minimum)**

FC(F)(F)c1cscc1C(F)(F)F, C6H2F6S:

15
FC(F)(F)c1cscc1C(F)(F)F C6H2F6S
F -0.189 2.097 -2.051
C -0.650 1.016 -1.413
F -0.672 0.010 -2.288
F -1.916 1.273 -1.070
C 0.197 0.702 -0.219
C 1.081 1.608 0.292
S 1.869 1.013 1.680
C 1.025 -0.466 1.603
C 0.166 -0.506 0.544
C -0.653 -1.722 0.241
F -0.668 -2.556 1.286
F -0.164 -2.405 -0.799
F -1.918 -1.414 -0.046
H 1.294 2.591 -0.090
H 1.196 -1.240 2.330

Rotational constants (GHz): 0.795, 0.750, 0.446

FC(F)(F)c1cscc1C1CC1, C8H7F3S:

19
FC(F)(F)c1cscc1C1CC1 C8H7F3S
F -1.754 1.124 -1.444
C -2.027 0.951 -0.143
F -1.638 2.072 0.482
F -3.357 0.877 -0.028
C -1.358 -0.259 0.414
C -2.052 -1.339 0.872
S -1.000 -2.565 1.416
C 0.382 -1.628 1.038
C 0.064 -0.412 0.503
C 1.044 0.612 0.070
C 2.438 0.215 -0.318
C 1.471 0.664 -1.375
H -3.120 -1.464 0.908
H 1.367 -2.013 1.237
H 0.939 1.573 0.555
H 2.690 -0.834 -0.292
H 3.240 0.882 -0.043
H 1.609 1.636 -1.821
H 1.063 -0.091 -2.029

Rotational constants (GHz): 0.930, 0.842, 0.494

Fc1ccsc1, C4H3FS:

9
Fc1ccsc1 C4H3FS
F 1.471 -1.672 -0.408
C 0.522 -0.746 -0.244
C 0.718 0.387 0.583
C -0.393 1.179 0.586
S -1.639 0.545 -0.401
C -0.695 -0.810 -0.848
H 1.626 0.584 1.129
H -0.544 2.103 1.116
H -1.066 -1.571 -1.512

Rotational constants (GHz): 7.267, 2.501, 1.861

Fc1cscc1C(F)(F)F, C5H2F4S:

12
Fc1cscc1C(F)(F)F C5H2F4S
F -0.784 0.630 1.969
C -0.411 0.826 0.707
C -0.469 2.028 0.078
S 0.095 1.879 -1.531
C 0.404 0.212 -1.353
C 0.088 -0.230 -0.101
C 0.236 -1.638 0.365
F 0.726 -2.418 -0.602
F -0.936 -2.157 0.744
F 1.061 -1.729 1.412
H -0.810 2.966 0.479
H 0.800 -0.368 -2.168

Rotational constants (GHz): 1.969, 0.895, 0.689